**Computed proton affinities of Cc1cccc(C(=O)CC2CC2)c1 (isolated molecules, 298.15 K, machine-learned potential, ±2 kJ/mol)**

ion formed,atom,proton affinity (kJ/mol)
Cc1cccc(C(=[OH+])CC2CC2)c1,O,897